# Electron affinities of radicals, calculated (gas phase, 298.15 K, ±2 kJ/mol)

radical: anion; electron affinity (kJ/mol)
C[C]1C(=O)NC1c1ccc(Cl)cc1: C[C-]1C(=O)NC1c1ccc(Cl)cc1; 182.6
CC1C(=O)[N]C1c1ccc(Cl)cc1: CC1C(=O)[N-]C1c1ccc(Cl)cc1; 303.7